Relaxed molecules, calculated positions (Å). Atoms in the order of the SMILES, hydrogens last

atom x y z
O1 -2.353 -0.292 1.329
C2 -1.174 -0.424 1.537
C3 -0.080 0.231 0.714
C4 1.065 -0.764 0.548
O5 0.617 -1.982 -0.004
C6 -0.619 0.767 -0.587
C7 0.255 1.232 -1.660
O8 -0.391 -0.044 -1.753
H9 -0.813 -1.032 2.384
H10 0.282 1.074 1.316
H11 1.478 -1.003 1.529
H12 1.871 -0.326 -0.046
H13 0.270 -1.767 -0.877
H14 -1.623 1.167 -0.536
H15 1.329 1.190 -1.537
H16 -0.113 1.971 -2.358

Bonds of each atom but hydrogen, with their lengths:
O1: C2 1.204
C2: O1 1.204, C3 1.518, H9 1.103
C3: C2 1.518, C4 1.526, C6 1.507, H10 1.097
C4: C3 1.526, O5 1.410, H11 1.091, H12 1.093
O5: C4 1.410, H13 0.964
C6: C3 1.507, C7 1.460, O8 1.438, H14 1.082
C7: C6 1.460, O8 1.433, H15 1.082, H16 1.081
O8: C6 1.438, C7 1.433

Double bond: O1=C2

SMILES: O=C[C@@H](CO)[C@H]1CO1

atom x y z
C1 0.339 0.387 -3.421
N2 0.180 1.089 -2.157
C3 0.987 0.918 -1.197
C4 0.798 1.722 0.065
O5 0.869 0.917 1.229
C6 -0.207 0.115 1.511
C7 -0.079 -0.663 2.662
C8 -1.114 -1.498 3.047
C9 -2.284 -1.566 2.293
C10 -2.398 -0.792 1.149
C11 -1.364 0.051 0.742
C12 2.192 -0.012 -1.179
F13 1.836 -1.271 -1.531
F14 3.124 0.416 -2.075
H15 -0.470 -0.338 -3.500
H16 1.289 -0.121 -3.555
H17 0.201 1.114 -4.218
H18 -0.139 2.274 0.002
H19 1.618 2.432 0.170
H20 0.834 -0.592 3.237
H21 -1.007 -2.098 3.940
H22 -3.091 -2.217 2.596
H23 -3.298 -0.839 0.551
H24 -1.472 0.628 -0.163
H25 2.659 -0.056 -0.197

Bonds of each atom but hydrogen, with their lengths:
C1: N2 1.455, H15 1.089, H16 1.086, H17 1.088
N2: C1 1.455, C3 1.266
C3: N2 1.266, C4 1.508, C12 1.522
C4: C3 1.508, O5 1.417, H18 1.089, H19 1.090
O5: C4 1.417, C6 1.371
C6: O5 1.371, C7 1.395, C11 1.391
C7: C6 1.395, C8 1.384, H20 1.081
C8: C7 1.384, C9 1.394, H21 1.081
C9: C8 1.394, C10 1.386, H22 1.080
C10: C9 1.386, C11 1.395, H23 1.082
C11: C6 1.391, C10 1.395, H24 1.079
C12: C3 1.522, F13 1.355, F14 1.362, H25 1.088
F13: C12 1.355
F14: C12 1.362

Double bond: N2=C3
Aromatic bonds: C6:C7, C6:C11, C7:C8, C8:C9, C9:C10, C10:C11

SMILES: C/N=C(/COc1ccccc1)C(F)F

atom x y z
C1 -3.525 1.115 1.444
C2 -2.288 0.466 1.023
C3 -1.265 -0.070 0.676
C4 -0.031 -0.713 0.247
N5 0.978 -0.906 1.304
C6 1.951 -0.191 0.676
O7 3.125 -0.004 0.900
C8 1.024 0.180 -0.477
B9 1.618 -0.222 -1.882
O10 0.788 -0.634 -2.875
O11 2.958 -0.158 -2.092
H12 -3.312 2.042 1.971
H13 -4.147 1.347 0.581
H14 -4.093 0.467 2.108
H15 -0.247 -1.633 -0.295
H16 1.007 -1.523 2.099
H17 0.751 1.235 -0.453
H18 1.271 -0.854 -3.675
H19 3.438 0.058 -1.284

Bonds of each atom but hydrogen, with their lengths:
C1: C2 1.459, H12 1.087, H13 1.089, H14 1.088
C2: C1 1.459, C3 1.206
C3: C2 1.206, C4 1.456
C4: C3 1.456, N5 1.474, C8 1.560, H15 1.089
N5: C4 1.474, C6 1.361, H16 1.007
C6: N5 1.361, O7 1.210, C8 1.525
O7: C6 1.210
C8: C4 1.560, C6 1.525, B9 1.577, H17 1.090
B9: C8 1.577, O10 1.358, O11 1.358
O10: B9 1.358, H18 0.960
O11: B9 1.358, H19 0.964

Double bond: C6=O7
Triple bond: C2#C3

SMILES: CC#C[C@@H]1NC(=O)[C@H]1B(O)O

atom x y z
C1 -0.523 1.438 -2.704
C2 -1.429 0.780 -1.986
C3 -1.104 -0.217 -0.912
O4 0.298 -0.306 -0.778
C5 0.698 -1.394 0.022
C6 2.179 -1.400 0.171
C7 2.978 -0.474 -0.347
C8 4.456 -0.505 -0.172
F9 5.083 -0.568 -1.355
F10 4.877 -1.544 0.554
F11 4.894 0.608 0.435
C12 -1.765 0.189 0.390
C13 -2.940 -0.410 0.826
C14 -3.518 0.026 2.014
N15 -3.003 0.989 2.777
C16 -1.869 1.555 2.350
C17 -1.220 1.199 1.176
H18 0.534 1.275 -2.555
H19 -0.829 2.151 -3.455
H20 -2.487 0.952 -2.141
H21 -1.506 -1.196 -1.206
H22 0.370 -2.337 -0.432
H23 0.238 -1.336 1.016
H24 2.596 -2.216 0.747
H25 2.596 0.354 -0.924
H26 -3.400 -1.208 0.257
H27 -4.434 -0.428 2.372
H28 -1.463 2.335 2.982
H29 -0.306 1.692 0.877

Bonds of each atom but hydrogen, with their lengths:
C1: C2 1.330, H18 1.080, H19 1.080
C2: C1 1.330, C3 1.501, H20 1.083
C3: C2 1.501, O4 1.411, C12 1.516, H21 1.098
O4: C3 1.411, C5 1.408
C5: O4 1.408, C6 1.488, H22 1.097, H23 1.097
C6: C5 1.488, C7 1.328, H24 1.082
C7: C6 1.328, C8 1.489, H25 1.079
C8: C7 1.489, F9 1.340, F10 1.336, F11 1.341
F9: C8 1.340
F10: C8 1.336
F11: C8 1.341
C12: C3 1.516, C13 1.389, C17 1.391
C13: C12 1.389, C14 1.391, H26 1.083
C14: C13 1.391, N15 1.332, H27 1.083
N15: C14 1.332, C16 1.337
C16: N15 1.337, C17 1.388, H28 1.083
C17: C12 1.391, C16 1.388, H29 1.081

Double bonds: C1=C2, C6=C7
Aromatic bonds: C12:C13, C12:C17, C13:C14, C14:N15, N15:C16, C16:C17

SMILES: C=C[C@@H](OC/C=C/C(F)(F)F)c1ccncc1

atom x y z
C1 2.282 0.574 2.935
N2 1.828 -0.385 1.942
C3 1.536 0.045 0.780
C4 1.027 -0.929 -0.249
C5 -0.465 -0.833 -0.471
C6 -1.003 -0.973 -1.748
C7 -2.376 -0.919 -1.963
C8 -3.202 -0.719 -0.872
F9 -4.530 -0.659 -1.067
C10 -2.707 -0.576 0.411
C11 -1.332 -0.635 0.604
S12 1.659 1.769 0.383
C13 1.237 1.856 -1.367
H14 2.518 0.047 3.855
H15 1.509 1.318 3.145
H16 3.172 1.107 2.593
H17 1.546 -0.795 -1.198
H18 1.284 -1.918 0.133
H19 -0.342 -1.125 -2.592
H20 -2.803 -1.025 -2.949
H21 -3.389 -0.422 1.234
H22 -0.927 -0.529 1.601
H23 1.295 2.913 -1.620
H24 1.953 1.312 -1.976
H25 0.228 1.500 -1.551

Bonds of each atom but hydrogen, with their lengths:
C1: N2 1.453, H14 1.086, H15 1.093, H16 1.092
N2: C1 1.453, C3 1.273
C3: N2 1.273, C4 1.506, S12 1.773
C4: C3 1.506, C5 1.511, H17 1.090, H18 1.091
C5: C4 1.511, C6 1.393, C11 1.395
C6: C5 1.393, C7 1.391, H19 1.083
C7: C6 1.391, C8 1.383, H20 1.080
C8: C7 1.383, F9 1.344, C10 1.383
F9: C8 1.344
C10: C8 1.383, C11 1.390, H21 1.080
C11: C5 1.395, C10 1.390, H22 1.081
S12: C3 1.773, C13 1.802
C13: S12 1.802, H23 1.088, H24 1.086, H25 1.086

Double bond: N2=C3
Aromatic bonds: C5:C6, C5:C11, C6:C7, C7:C8, C8:C10, C10:C11

SMILES: C/N=C(/Cc1ccc(F)cc1)SC

atom x y z
C1 -3.196 1.235 -2.949
C2 -2.233 0.985 -2.063
C3 -1.824 -0.395 -1.614
C4 -0.392 -0.657 -1.988
C5 0.577 -0.891 -1.102
C6 0.366 -0.922 0.381
C7 1.198 0.158 1.066
C8 2.739 0.058 1.013
C9 2.774 0.596 2.461
C10 1.302 0.154 2.609
C11 -1.081 -0.787 0.744
C12 -2.053 -0.552 -0.137
H13 -3.756 0.430 -3.408
H14 -3.447 2.245 -3.238
H15 -1.680 1.804 -1.614
H16 -2.465 -1.106 -2.149
H17 -0.160 -0.632 -3.046
H18 1.589 -1.058 -1.454
H19 0.735 -1.883 0.766
H20 0.873 1.140 0.714
H21 3.267 0.613 0.241
H22 3.049 -0.988 0.978
H23 3.506 0.171 3.145
H24 2.862 1.681 2.474
H25 1.236 -0.866 2.991
H26 0.625 0.791 3.173
H27 -1.329 -0.875 1.797
H28 -3.076 -0.446 0.205

Bonds of each atom but hydrogen, with their lengths:
C1: C2 1.332, H13 1.083, H14 1.080
C2: C1 1.332, C3 1.508, H15 1.085
C3: C2 1.508, C4 1.503, C12 1.503, H16 1.097
C4: C3 1.503, C5 1.334, H17 1.083
C5: C4 1.334, C6 1.498, H18 1.084
C6: C5 1.498, C7 1.526, C11 1.498, H19 1.099
C7: C6 1.526, C8 1.545, C10 1.547, H20 1.093
C8: C7 1.545, C9 1.545, H21 1.088, H22 1.092
C9: C8 1.545, C10 1.544, H23 1.088, H24 1.089
C10: C7 1.547, C9 1.544, H25 1.091, H26 1.087
C11: C6 1.498, C12 1.333, H27 1.085
C12: C3 1.503, C11 1.333, H28 1.084

Double bonds: C1=C2, C4=C5, C11=C12

SMILES: C=C[C@H]1C=C[C@@H](C2CCC2)C=C1